# Car of single atoms of C, Cl and Mg, C9Cl8Mg8, computed

Start (Å):
C -7.87 0.06 -0.05
Mg -3.12 -0.02 -0.02
C -1.00 0.01 -0.05
Cl 1.44 -0.00 0.07
Mg 3.81 0.01 -0.03
C 6.17 -0.04 -0.12
Cl 8.00 0.43 -0.05
Mg 7.94 2.82 0.12
C 5.94 3.24 -0.10
Cl 3.73 3.45 0.01
Mg 2.76 5.60 -0.03
C 0.91 6.37 -0.03
Cl -1.46 6.33 0.04
Mg -3.46 5.73 0.03
C -4.32 3.78 0.05
Cl -6.42 3.22 0.04
Mg -7.83 2.32 0.04
C -2.54 -2.33 0.01
Cl -7.02 -2.44 -0.03
Mg -5.92 -4.17 -0.06
C -3.61 -4.33 -0.03
Cl 7.00 -2.38 0.02
Mg 2.53 -2.36 -0.02
C 3.57 -4.36 -0.08
Cl 5.90 -4.32 0.04

Relaxed: C9Cl8Mg8
Energy released: 50.7 eV, ±2%

Relaxed positions (Å):
C (-8.12, -1.52, -1.11); Mg (-3.22, 0.28, -0.39); C (-1.13, 0.67, -0.94); Cl (2.76, 1.15, -0.96); Mg (3.77, 2.74, 0.61); C (5.21, 1.51, 1.49); Cl (6.31, 0.85, 0.00); Mg (6.65, 3.33, 1.31); C (5.16, 4.37, 0.07); Cl (1.44, 3.50, 1.08); Mg (2.10, 4.87, -0.82); C (4.09, 4.74, -0.44); Cl (0.56, 3.96, -2.23); Mg (0.47, 2.00, -0.77); C (-1.47, 1.34, 0.07); Cl (-5.18, 1.49, -1.26); Mg (-6.24, -0.51, -0.89); C (-4.41, -1.45, -0.07); Cl (-8.12, -5.29, 0.01); Mg (-7.10, -3.38, -0.24); C (-5.30, -2.32, -0.03); Cl (5.67, 0.55, 2.92); Mg (4.21, -0.28, 0.64); C (3.65, -2.19, 0.74); Cl (3.40, -3.81, 0.99)


# Heart of single atoms of H, O and S, H6S6O7

Start (Å):
O 0.02 1.40 -0.00
S 0.51 2.60 -0.09
S 3.05 3.15 -0.03
S 4.03 2.17 0.09
O 4.20 1.04 0.10
H 3.90 -0.21 -0.04
S 3.02 -1.23 -0.01
H 2.10 -2.11 -0.06
O 1.17 -2.93 0.05
S 0.33 -4.02 0.07
H -1.08 -2.90 -0.06
H -2.09 -2.21 -0.01
O -3.12 -1.26 -0.00
O -3.94 -0.20 -0.06
O -4.37 0.99 0.05
H -4.07 2.27 0.07
H -2.98 2.95 -0.11
O -1.79 3.20 -0.00
S -0.53 2.52 -0.02

Relaxed: S2O2, S2O, H2S (hydrogen sulfide), O3, SO and 2 H2 (hydrogen)
Energy released: 100.6 eV, ±2%

Relaxed positions (Å):
O 0.15 0.17 -1.49
S -0.02 1.16 -0.40
S 4.62 2.49 -0.00
S 6.43 2.02 0.19
O 6.91 0.85 -0.53
H 5.43 -0.99 0.25
S 4.95 -1.30 1.46
H 3.73 -0.83 1.17
O 1.35 -1.30 1.15
S 1.20 -2.57 0.40
H -1.85 -1.43 -0.04
H -2.11 -1.43 0.66
O -4.93 -1.21 0.30
O -6.16 -1.02 0.02
O -6.59 0.16 0.13
H -5.46 2.70 -0.52
H -5.00 3.08 -0.96
O -2.20 2.88 -1.42
S -2.10 1.78 -0.43

Heated to 2200 K, 1.5 ps at each temperature: S2O, H2S (hydrogen sulfide), O3, 3 SO and 2 H2 (hydrogen)


# Table of single atoms of Cl and Na, Na18Cl4

Start (Å):
Na (-5.88, -3.87, -0.04); Na (-2.96, -3.88, 0.02); Na (-0.26, -3.71, -0.14); Na (2.46, -3.82, -0.02); Na (5.23, -3.76, -0.03); Na (5.75, -1.62, -0.16); Na (5.83, 1.04, 0.05); Na (5.84, 3.93, 0.02); Na (3.06, 3.82, -0.02); Na (0.17, 3.86, 0.04); Na (-2.49, 3.74, -0.11); Na (-5.19, 3.81, 0.01); Na (-5.84, 1.59, 0.05); Na (-5.70, -1.10, 0.00); Cl (-5.74, -3.83, -2.84); Cl (-5.74, -3.83, -5.74); Na (-5.85, 3.75, -2.84); Na (-5.86, 3.86, -5.85); Cl (5.75, -3.84, -2.89); Cl (5.76, -3.89, -5.76); Na (5.77, 3.81, -2.82); Na (5.77, 3.82, -5.87)

Relaxed: Na18Cl4
Energy released: 418 kcal/mol, ±2%

Relaxed positions (Å):
Na -3.51 -5.73 0.78
Na -1.53 -5.01 -1.96
Na -0.13 -6.77 0.89
Na 1.85 -5.46 -1.83
Na 3.39 -6.54 1.07
Na 5.04 -2.69 -0.78
Na 4.03 1.90 -1.17
Na 3.11 4.73 1.01
Na 2.58 4.72 -2.46
Na -0.20 4.39 -0.39
Na -1.44 5.20 -3.57
Na -3.59 6.19 -1.09
Na -3.19 2.66 -2.18
Na -4.33 -1.65 -1.14
Cl -3.99 -4.17 -1.31
Cl -4.28 0.81 -0.82
Na -4.97 5.16 -4.19
Na -2.83 2.76 -5.76
Cl 4.36 -5.14 -0.96
Cl 5.21 -0.24 -0.45
Na 3.88 2.48 -4.78
Na 0.42 2.28 -3.86

Heated to 2200 K, 1.5 ps at each temperature: Na14Cl3 and Na4Cl


# Tree of single atoms of Cl, Na and O, Na2Cl6O4

Start (Å):
Cl -0.02 0.06 0.04
Cl 0.08 2.00 0.04
Cl 0.08 4.02 0.08
Cl -0.01 6.06 0.07
Cl -0.11 8.08 0.04
Cl -0.12 10.08 0.03
O -4.36 4.40 0.02
O -2.22 3.64 -0.01
O 2.18 3.63 -0.04
O 4.22 4.37 -0.06
Na -2.86 7.91 0.08
Na 2.95 8.02 0.08

Relaxed: Na2Cl2O2, 2 Cl2 (chlorine) and O2
Energy released: 412 kcal/mol, ±2%

Heated to 2200 K, 1.5 ps at each temperature: Na2Cl2, 2 Cl2 (chlorine) and 2 O2